Bond lengths and angles of C=C(CO/C=C/CC)c1cccs1 (computed, isolated molecules, atoms numbered as in the SMILES, hydrogens last)

bond	length (Å)
C1=C2	1.339
C2-C3	1.500
C3-O4	1.420
O4-C5	1.358
C5=C6	1.335
C6-C7	1.499
C7-C8	1.527
C2-C9	1.462
C9:C10	1.373
C10:C11	1.420
C11:C12	1.365
C12:S13	1.712
S13:C9	1.726
C1-H14	1.080
C1-H15	1.081
C3-H16	1.092
C3-H17	1.095
C5-H18	1.082
C6-H19	1.082
C7-H20	1.092
C7-H21	1.092
C8-H22	1.090
C8-H23	1.089
C8-H24	1.090
C10-H25	1.079
C11-H26	1.079
C12-H27	1.077

angle	value (degrees)
C1-C2-C3	119.7
C1-C2-C9	123.6
C3-C2-C9	116.7
C2-C3-O4	108.8
C3-O4-C5	115.6
O4-C5-C6	128.1
C5-C6-C7	121.9
C6-C7-C8	112.3
C2-C9-C10	127.5
C2-C9-S13	122.0
C10-C9-S13	110.5
C9-C10-C11	113.2
C10-C11-C12	112.4
C11-C12-S13	111.7